**Bond strengths, computed (gas phase, 298.15 K, machine-learned potential, ±0.5 kcal/mol)**

C=CC(Cl)OC(C)=N

| bond | radicals formed | bond dissociation enthalpy (kcal/mol) |
| --- | --- | --- |
| C-O | C=C[CH]Cl + CC(=N)[O] | 64.3 |
| C-Cl | C=C[CH]OC(C)=N + [Cl] | 68.2 |
| C-H | C=C[C](Cl)OC(C)=N + [H] | 86.4 |
| C-H | [CH2]C(=N)OC(Cl)C=C + [H] | 96.1 |
| C-C | C=CC(Cl)O[C]=N + [CH3] | 96.5 |
| C-O | C=CC([O])Cl + C[C]=N | 96.9 |
| N-H | C=CC(Cl)OC(C)=[N] + [H] | 98.9 |
| C-C | [CH]=C + CC(=N)O[CH]Cl | 99.8 |
| C-H | C=[C]C(Cl)OC(C)=N + [H] | 109.8 |
| C-H | [CH]=CC(Cl)OC(C)=N + [H] | 111.9 |

CC(=O)OCOCCCO

| bond | radicals formed | bond dissociation enthalpy (kcal/mol) |
| --- | --- | --- |
| C-O | CC(=O)OC[O] + [CH2]CCO | 87.4 |
| C-C | [CH2]COCOC(C)=O + [CH2]O | 89.7 |
| C-O | CC([O])=O + [CH2]OCCCO | 90.3 |
| C-C | [CH2]OCOC(C)=O + [CH2]CO | 90.4 |
| C-O | [CH2]OC(C)=O + [O]CCCO | 90.4 |
| C-H | CC(=O)OCOCC[CH]O + [H] | 95.2 |
| C-C | [CH3] + O=[C]OCOCCCO | 96.1 |
| C-O | [CH2]CCOCOC(C)=O + [OH] | 96.9 |
| C-H | CC(=O)OCO[CH]CCO + [H] | 97.4 |
| C-O | C[C]=O + [O]COCCCO | 97.6 |
| C-H | CC(=O)O[CH]OCCCO + [H] | 99.4 |
| C-H | CC(=O)OCOC[CH]CO + [H] | 99.8 |
| C-H | [CH2]C(=O)OCOCCCO + [H] | 100.1 |
| O-H | CC(=O)OCOCCC[O] + [H] | 106.3 |